Isomers (calculated, gas phase, 298.15 K):

C17H25N3OS (±0.3 kcal/mol)

{"isomer": "NC[C@]12CCCC[C@H](O)[C@]1(/C=C/c1cncnc1)SCCC2", "delta_h_relative_to_the_lowest_isomer_listed_kcal_per_mol": 0.0}
{"isomer": "NC[C@]12CCCC[C@@H](O)[C@]1(/C=C/c1cncnc1)SCCC2", "delta_h_relative_to_the_lowest_isomer_listed_kcal_per_mol": 0.2}
{"isomer": "NC[C@]12CCCC[C@H](O)[C@@]1(/C=C/c1cncnc1)SCCC2", "delta_h_relative_to_the_lowest_isomer_listed_kcal_per_mol": 1.9}
{"isomer": "NC[C@]12CCCC[C@H](O)[C@@]1(/C=C\\c1cncnc1)SCCC2", "delta_h_relative_to_the_lowest_isomer_listed_kcal_per_mol": 4.0}

C17H21N3OS2Si (±0.3 kcal/mol)

{"isomer": "C[Si](C)(C)[C@H](c1cccc(/C=N/O)c1)[C@H]1S[C@@H]1/C=C/c1cnsn1", "delta_h_relative_to_the_lowest_isomer_listed_kcal_per_mol": 0.0}
{"isomer": "C[Si](C)(C)[C@H](c1cccc(/C=N/O)c1)[C@H]1S[C@H]1/C=C\\c1cnsn1", "delta_h_relative_to_the_lowest_isomer_listed_kcal_per_mol": 2.1}
{"isomer": "C[Si](C)(C)[C@H](c1cccc(/C=N\\O)c1)[C@H]1S[C@@H]1/C=C\\c1cnsn1", "delta_h_relative_to_the_lowest_isomer_listed_kcal_per_mol": 2.5}
{"isomer": "C[Si](C)(C)[C@H](c1cccc(/C=N\\O)c1)[C@H]1S[C@H]1/C=C/c1cnsn1", "delta_h_relative_to_the_lowest_isomer_listed_kcal_per_mol": 3.3}

C5H6N4O2 (±0.2 kcal/mol)

{"isomer": "CC(=O)O/C=C/c1nn[nH]n1", "delta_h_relative_to_the_lowest_isomer_listed_kcal_per_mol": 0.0}
{"isomer": "CC(=O)O/C=C\\c1nn[nH]n1", "delta_h_relative_to_the_lowest_isomer_listed_kcal_per_mol": 1.1}

C8H10N2O (±0.5 kcal/mol)

{"isomer": "CCc1ccnc(C(N)=O)c1", "delta_h_relative_to_the_lowest_isomer_listed_kcal_per_mol": 0.0}
{"isomer": "Cc1ncc2c(n1)OCCC2", "delta_h_relative_to_the_lowest_isomer_listed_kcal_per_mol": 15.5}
{"isomer": "CC(C)c1nccc(C=O)n1", "delta_h_relative_to_the_lowest_isomer_listed_kcal_per_mol": 23.4}
{"isomer": "N#CC(O)(C#N)CC1CCC1", "delta_h_relative_to_the_lowest_isomer_listed_kcal_per_mol": 60.7}
{"isomer": "CN(C)c1cc2c(cn1)OC2", "delta_h_relative_to_the_lowest_isomer_listed_kcal_per_mol": 69.3}
{"isomer": "C#CCc1cc(COC)n[nH]1", "delta_h_relative_to_the_lowest_isomer_listed_kcal_per_mol": 83.9}

C4H5NO2 (±0.3 kcal/mol)

{"isomer": "N#CCC(=O)CO", "delta_h_relative_to_the_lowest_isomer_listed_kcal_per_mol": 0.0}
{"isomer": "O=C[C@H]1CC(=O)N1", "delta_h_relative_to_the_lowest_isomer_listed_kcal_per_mol": 2.7}
{"isomer": "OCc1ccno1", "delta_h_relative_to_the_lowest_isomer_listed_kcal_per_mol": 26.4}

C10H13Cl2N (±0.6 kcal/mol)

{"isomer": "NC[C@H](CCCl)c1ccc(Cl)cc1", "delta_h_relative_to_the_lowest_isomer_listed_kcal_per_mol": 0.0}
{"isomer": "CN(C)C[C@H](Cl)c1ccc(Cl)cc1", "delta_h_relative_to_the_lowest_isomer_listed_kcal_per_mol": 12.6}

C11H18O4 (±0.2 kcal/mol)

{"isomer": "CC(=O)O[C@H]1C[C@H](CO)CC[C@H]1C(C)=O", "delta_h_relative_to_the_lowest_isomer_listed_kcal_per_mol": 0.0}
{"isomer": "CC(=O)O[C@H]1C[C@@H](CO)CC[C@@H]1C(C)=O", "delta_h_relative_to_the_lowest_isomer_listed_kcal_per_mol": 0.1}
{"isomer": "CC(=O)O[C@H]1C[C@H](CO)CC[C@@H]1C(C)=O", "delta_h_relative_to_the_lowest_isomer_listed_kcal_per_mol": 1.7}
{"isomer": "CC(=O)O[C@H]1C[C@@H](CO)CC[C@H]1C(C)=O", "delta_h_relative_to_the_lowest_isomer_listed_kcal_per_mol": 2.2}

C9H6F4OS (±0.7 kcal/mol)

{"isomer": "Fc1ccc(CC(=S)OC(F)(F)F)cc1", "delta_h_relative_to_the_lowest_isomer_listed_kcal_per_mol": 0.0}
{"isomer": "Fc1ccc(C(=S)COC(F)(F)F)cc1", "delta_h_relative_to_the_lowest_isomer_listed_kcal_per_mol": 3.7}